Bond lengths and angles, calculated (isolated molecules, atoms numbered as in the SMILES, hydrogens last):

C#C[C@@H]1CC[C@H]2CCCO[C@@H]2[C@@H]1N:

bond: length (Å)
C1#C2: 1.206
C2-C3: 1.463
C3-C4: 1.534
C4-C5: 1.524
C5-C6: 1.524
C6-C7: 1.523
C7-C8: 1.524
C8-C9: 1.518
C9-O10: 1.418
O10-C11: 1.419
C11-C12: 1.520
C12-N13: 1.457
C12-C3: 1.539
C11-C6: 1.524

angle: value (degrees)
C1-C2-C3: 178.3
C2-C3-C4: 111.6
C2-C3-C12: 110.4
C4-C3-C12: 111.5
C3-C4-C5: 110.5
C4-C5-C6: 111.4
C5-C6-C7: 113.1
C5-C6-C11: 109.4
C7-C6-C11: 109.2
C6-C7-C8: 110.1
C7-C8-C9: 109.9
C8-C9-O10: 111.7
C9-O10-C11: 111.7
O10-C11-C12: 107.2

C#C[C@@H]1CC[C@H]2CCCO[C@@H]2[C@H]1N:

bond: length (Å)
C1#C2: 1.206
C2-C3: 1.463
C3-C4: 1.533
C4-C5: 1.523
C5-C6: 1.522
C6-C7: 1.524
C7-C8: 1.525
C8-C9: 1.518
C9-O10: 1.418
O10-C11: 1.420
C11-C12: 1.515
C12-N13: 1.455
C12-C3: 1.534
C11-C6: 1.523

angle: value (degrees)
C1-C2-C3: 178.3
C2-C3-C4: 111.1
C2-C3-C12: 110.2
C4-C3-C12: 111.4
C3-C4-C5: 110.8
C4-C5-C6: 111.0
C5-C6-C7: 113.3
C5-C6-C11: 109.8
C7-C6-C11: 109.3
C6-C7-C8: 110.2
C7-C8-C9: 110.0
C8-C9-O10: 111.4
C9-O10-C11: 111.5
O10-C11-C12: 107.1

C#C[C@@H]1CC[C@@H]2CCN[C@@]2(OCC(=O)OC)N1:

bond: length (Å)
C1#C2: 1.205
C2-C3: 1.462
C3-C4: 1.539
C4-C5: 1.542
C5-C6: 1.522
C6-C7: 1.519
C7-C8: 1.541
C8-N9: 1.481
N9-C10: 1.445
C10-O11: 1.454
O11-C12: 1.397
C12-C13: 1.512
C13=O14: 1.204
C13-O15: 1.339
O15-C16: 1.432
C10-N17: 1.431
N17-C3: 1.477
C10-C6: 1.522

angle: value (degrees)
C1-C2-C3: 178.8
C2-C3-C4: 110.8
C2-C3-N17: 109.1
C4-C3-N17: 113.7
C3-C4-C5: 111.1
C4-C5-C6: 109.5
C5-C6-C7: 120.5
C5-C6-C10: 111.4
C7-C6-C10: 101.2
C6-C7-C8: 102.3
C7-C8-N9: 106.0
C8-N9-C10: 107.7
N9-C10-O11: 109.4
N9-C10-N17: 113.0

C#C[C@@H]1CC[C@@H]2CCO[C@H]2C1:

bond: length (Å)
C1#C2: 1.206
C2-C3: 1.461
C3-C4: 1.539
C4-C5: 1.543
C5-C6: 1.525
C6-C7: 1.522
C7-C8: 1.539
C8-O9: 1.436
O9-C10: 1.418
C10-C11: 1.519
C11-C3: 1.549
C10-C6: 1.514

angle: value (degrees)
C1-C2-C3: 178.7
C2-C3-C4: 111.2
C2-C3-C11: 111.0
C4-C3-C11: 111.0
C3-C4-C5: 111.4
C4-C5-C6: 110.4
C5-C6-C7: 119.4
C5-C6-C10: 110.4
C7-C6-C10: 100.6
C6-C7-C8: 102.2
C7-C8-O9: 107.1
C8-O9-C10: 107.8
O9-C10-C11: 112.3
O9-C10-C6: 104.9

C#C[C@@H]1CC[C@H]2CCO[C@@H]2C1:

bond: length (Å)
C1#C2: 1.206
C2-C3: 1.462
C3-C4: 1.540
C4-C5: 1.531
C5-C6: 1.515
C6-C7: 1.522
C7-C8: 1.542
C8-O9: 1.438
O9-C10: 1.415
C10-C11: 1.507
C11-C3: 1.541
C10-C6: 1.515

angle: value (degrees)
C1-C2-C3: 178.6
C2-C3-C4: 110.6
C2-C3-C11: 110.9
C4-C3-C11: 112.0
C3-C4-C5: 112.4
C4-C5-C6: 108.5
C5-C6-C7: 120.8
C5-C6-C10: 110.4
C7-C6-C10: 100.2
C6-C7-C8: 101.8
C7-C8-O9: 107.2
C8-O9-C10: 106.9
O9-C10-C11: 113.8
O9-C10-C6: 104.3

C#C[C@@H]1CC[C@@H]2CNC[C@@](N)(S)[C@@]21F:

bond: length (Å)
C1#C2: 1.206
C2-C3: 1.461
C3-C4: 1.544
C4-C5: 1.542
C5-C6: 1.544
C6-C7: 1.538
C7-N8: 1.454
N8-C9: 1.448
C9-C10: 1.541
C10-N11: 1.443
C10-S12: 1.858
C10-C13: 1.530
C13-F14: 1.415
C13-C3: 1.543
C13-C6: 1.524

angle: value (degrees)
C1-C2-C3: 174.9
C2-C3-C4: 111.2
C2-C3-C13: 116.4
C4-C3-C13: 100.9
C3-C4-C5: 105.5
C4-C5-C6: 106.6
C5-C6-C7: 111.4
C5-C6-C13: 104.7
C7-C6-C13: 111.2
C6-C7-N8: 115.1
C7-N8-C9: 111.1
N8-C9-C10: 114.5
C9-C10-N11: 109.5
C9-C10-S12: 103.5